**Heats of reaction, calculated (isolated molecules, 298.15 K, ±3 kJ/mol)**

reaction,ΔH (kJ/mol),Gibbs energy of reaction (kJ/mol)
Oc1coc(F)n1 + ClCl ⇌ Oc1nc(F)oc1Cl + Cl,-98,-97
Oc1coc(F)n1 + O[N+](=O)[O-] ⇌ O=[N+]([O-])c1oc(F)nc1O + O,-108,-100
COC(=O)C=NOC(=O)Cc1ccc(C#N)cc1 + ClCl ⇌ COC(=O)C=NOC(=O)Cc1ccc(C#N)cc1Cl + Cl,-116,-114
COC(=O)C=NOC(=O)Cc1ccc(C#N)cc1 + ClCl ⇌ COC(=O)C=NOC(=O)Cc1ccc(C#N)c(Cl)c1 + Cl,-117,-113
COC1CCCC(C#N)N1 + O ⇌ COC1CCCC(C(N)=O)N1,-84,-36
COC1CCCC(C#N)N1 + ClCl ⇌ COC1CC(Cl)CC(C#N)N1 + Cl,-120,-118
O=CCNC(=O)NC[N+](=O)[O-] + 3 [H][H] ⇌ NCNC(=O)NCC=O + 2 O,-434,-418
O=CCNC(=O)NC[N+](=O)[O-] + C#N ⇌ N#CC(O)CNC(=O)NC[N+](=O)[O-],-63,-13